## Computed bond strengths (isolated molecules, 298.15 K, from a machine-learned potential, ±0.5 kcal/mol)

### O=C(O)c1ncccc1Cl

bond	radicals formed	bond dissociation enthalpy (kcal/mol)
C-O	O=[C]c1ncccc1Cl + [OH]	110.1
C-C	O=[C]O + Clc1[c]nccc1	98.4
C-Cl	O=C(O)c1[c]cccn1 + [Cl]	93.6
O-H	[O]C(=O)c1ncccc1Cl + [H]	111.1
C-H	O=C(O)c1n[c]ccc1Cl + [H]	109.6
C-H	O=C(O)c1nc[c]cc1Cl + [H]	114.2
C-H	O=C(O)c1ncc[c]c1Cl + [H]	114.5

### COCOC(=O)CC(C)=O

bond	radicals formed	bond dissociation enthalpy (kcal/mol)
C-O	[CH3] + CC(=O)CC(=O)OC[O]	83.5
C-O	C[O] + [CH2]OC(=O)CC(C)=O	89.9
C-O	[CH2]OC + CC(=O)CC([O])=O	91.3
C-O	COC[O] + CC(=O)C[C]=O	97.1
C-C	COCO[C]=O + [CH2]C(C)=O	85.5
C-C	[CH2]C(=O)OCOC + C[C]=O	79.1
C-C	COCOC(=O)C[C]=O + [CH3]	85.7
C-H	[CH2]OCOC(=O)CC(C)=O + [H]	98.5
C-H	CO[CH]OC(=O)CC(C)=O + [H]	99.0
C-H	COCOC(=O)[CH]C(C)=O + [H]	92.9
C-H	[CH2]C(=O)CC(=O)OCOC + [H]	96.6

### C=CCc1cc(=O)[nH]c(=O)[nH]1

bond	radicals formed	bond dissociation enthalpy (kcal/mol)
C-C	[CH]=C + [CH2]c1cc(=O)[nH]c(=O)[nH]1	89.8
C-C	[CH2]C=C + O=c1c[c][nH]c(=O)[nH]1	92.5
C-H	[CH]=CCc1cc(=O)[nH]c(=O)[nH]1 + [H]	111.5
C-H	C=[C]Cc1cc(=O)[nH]c(=O)[nH]1 + [H]	109.2
C-H	C=C[CH]c1cc(=O)[nH]c(=O)[nH]1 + [H]	82.7
C-H	C=CCc1[c]c(=O)[nH]c(=O)[nH]1 + [H]	119.4
N-H	C=CCC1=CC(=O)[N]C(=O)N1 + [H]	121.9
N-H	C=CCC1=CC(=O)NC(=O)[N]1 + [H]	101.5

### CC(C)c1cccc(S(=O)(=O)NC[N+](=O)[O-])c1

bond	radicals formed	bond dissociation enthalpy (kcal/mol)
C-C	[CH3] + C[CH]c1cccc(S(=O)(=O)NC[N+](=O)[O-])c1	77.4
C-C	C[CH]C + O=[N+]([O-])CNS(=O)(=O)c1c[c]ccc1	103.0
C-S	CC(C)c1c[c]ccc1 + O=[N+]([O-])CN[S](=O)=O	88.3
N-S	CC(C)c1cccc([S](=O)=O)c1 + [NH]C[N+](=O)[O-]	74.3
C-N	CC(C)c1cccc(S([NH])(=O)=O)c1 + [CH2][N+](=O)[O-]	93.6
C-H	[CH2]C(C)c1cccc(S(=O)(=O)NC[N+](=O)[O-])c1 + [H]	101.5
C-H	C[C](C)c1cccc(S(=O)(=O)NC[N+](=O)[O-])c1 + [H]	86.8
C-H	CC(C)c1[c]ccc(S(=O)(=O)NC[N+](=O)[O-])c1 + [H]	112.5
C-H	CC(C)c1c[c]cc(S(=O)(=O)NC[N+](=O)[O-])c1 + [H]	113.1
C-H	CC(C)c1cc[c]c(S(=O)(=O)NC[N+](=O)[O-])c1 + [H]	115.0
N-H	CC(C)c1cccc(S(=O)(=O)[N]C[N+](=O)[O-])c1 + [H]	107.6
C-H	CC(C)c1cccc(S(=O)(=O)N[CH][N+](=O)[O-])c1 + [H]	90.7
C-H	CC(C)c1[c]c(S(=O)(=O)NC[N+](=O)[O-])ccc1 + [H]	113.7
C-N	[CH2]NS(=O)(=O)c1cccc(C(C)C)c1 + O=[N+][O-]	58.0

### CC(=O)C(CCC=O)CS(C)(=O)=O

bond	radicals formed	bond dissociation enthalpy (kcal/mol)
C-C	[CH3] + CS(=O)(=O)CC([C]=O)CCC=O	85.7
C-C	C[C]=O + CS(=O)(=O)C[CH]CCC=O	79.7
C-C	CC(=O)[CH]CS(C)(=O)=O + [CH2]CC=O	79.9
C-C	[CH2]C(CS(C)(=O)=O)C(C)=O + [CH2]C=O	82.0
C-C	[CH2]CC(CS(C)(=O)=O)C(C)=O + [CH]=O	83.2
C-C	CC(=O)[CH]CCC=O + [CH2]S(C)(=O)=O	83.6
C-S	[CH2]C(CCC=O)C(C)=O + C[S](=O)=O	72.0
C-S	CC(=O)C(CCC=O)C[S](=O)=O + [CH3]	72.9
C-H	[CH2]C(=O)C(CCC=O)CS(C)(=O)=O + [H]	97.3
C-H	CC(=O)[C](CCC=O)CS(C)(=O)=O + [H]	87.6
C-H	CC(=O)C([CH]CC=O)CS(C)(=O)=O + [H]	98.2
C-H	CC(=O)C(C[CH]C=O)CS(C)(=O)=O + [H]	89.9
C-H	CC(=O)C(CC[C]=O)CS(C)(=O)=O + [H]	90.1
C-H	CC(=O)C([CH]S(C)(=O)=O)CCC=O + [H]	99.4
C-H	[CH2]S(=O)(=O)CC(CCC=O)C(C)=O + [H]	104.7

### OB(O)c1cccc2ccccc12

bond	radicals formed	bond dissociation enthalpy (kcal/mol)
B-O	[OH] + O[B]c1cccc2ccccc12	149.2
C-B	O[B]O + [c]1cccc2ccccc12	115.9
O-H	[O]B(O)c1cccc2ccccc12 + [H]	113.0
C-H	OB(O)c1[c]ccc2ccccc12 + [H]	109.7
C-H	OB(O)c1c[c]cc2ccccc12 + [H]	112.7
C-H	OB(O)c1cc[c]c2ccccc12 + [H]	112.9
C-H	OB(O)c1cccc2[c]cccc12 + [H]	112.9
C-H	OB(O)c1cccc2c[c]ccc12 + [H]	112.7
C-H	OB(O)c1cccc2cc[c]cc12 + [H]	112.5
C-H	OB(O)c1cccc2ccc[c]c12 + [H]	108.8

### COc1nc(Br)cc(N(C)C)n1

bond	radicals formed	bond dissociation enthalpy (kcal/mol)
C-O	[CH3] + CN(C)c1cc(Br)nc([O])n1	80.0
C-O	C[O] + CN(C)c1cc(Br)n[c]n1	107.7
C-Br	COc1n[c]cc(N(C)C)n1 + [Br]	78.3
C-N	COc1n[c]cc(Br)n1 + C[N]C	100.8
C-N	C[N]c1cc(Br)nc(OC)n1 + [CH3]	80.2
C-H	[CH2]Oc1nc(Br)cc(N(C)C)n1 + [H]	98.9
C-H	COc1nc(Br)[c]c(N(C)C)n1 + [H]	114.9
C-H	[CH2]N(C)c1cc(Br)nc(OC)n1 + [H]	91.7

### CN1CCN(S(C)(=O)=O)CC1

bond	radicals formed	bond dissociation enthalpy (kcal/mol)
C-N	[CH3] + CS(=O)(=O)N1CC[N]CC1	81.9
N-S	CN1CC[N]CC1 + C[S](=O)=O	72.9
C-S	CN1CCN([S](=O)=O)CC1 + [CH3]	73.7
C-H	[CH2]N1CCN(S(C)(=O)=O)CC1 + [H]	94.1
C-H	CN1[CH]CN(S(C)(=O)=O)CC1 + [H]	93.7
C-H	CN1C[CH]N(S(C)(=O)=O)CC1 + [H]	95.5
C-H	[CH2]S(=O)(=O)N1CCN(C)CC1 + [H]	103.5